Enthalpies of isomers (computed, isolated molecules, 298.15 K)

C15H30N2O3 (±1.3 kJ/mol)

isomer: relative enthalpy (kJ/mol)
- CCC[C@@]1(C(C)C)CCN[C@]2(OCOC)CNCO[C@H]12: 25.2
- CCC[C@@]1(C(C)C)CCN[C@@]2(OCOC)CNCO[C@@H]12: 8.2
- CCC[C@@]1(C(C)C)CCN[C@@]2(OCOC)CNCO[C@H]12: 3.6
- CCC[C@@]1(C(C)C)CCN[C@]2(OCOC)CNCO[C@@H]12: 0.0

C5H14N2Si (±1.5 kJ/mol)

- C[Si](C)(C)[C@@H]1C[N@@]1N: 94.3
- C[Si](C)(C)[C@@H]1N[C@H]1N: 0.0

C15H19F3N4O (±1.4 kJ/mol)

- NC(=O)c1cccc(N[C@@]23NCC[C@H]2CCCN3C(F)(F)F)c1: 13.2
- NC(=O)c1cccc(N[C@@]23NCC[C@@H]2CCCN3C(F)(F)F)c1: 0.0

C11H15N5O4S (±1.3 kJ/mol)

- NCC(=O)CC/C(=N/O)[C@@]1(C=O)Cc2nnsc2N[C@H]1O: 16.7
- NCC(=O)CC/C(=N/O)[C@@]1(C=O)Cc2nnsc2N[C@@H]1O: 5.3
- NCC(=O)CC/C(=N\O)[C@@]1(C=O)Cc2nnsc2N[C@@H]1O: 0.1
- NCC(=O)CC/C(=N\O)[C@@]1(C=O)Cc2nnsc2N[C@H]1O: 0.0

C7H11BO2S (±0.9 kJ/mol)

- C=CC(C=C)S/C=C/B(O)O: 1.9
- C=CC(C=C)S/C=C\B(O)O: 0.0

C11H10ClFO2 (±1 kJ/mol)

- O=C1OC[C@@H](CCl)[C@H]1c1ccc(F)cc1: 4.7
- O=C1OC[C@@H](CCl)[C@@H]1c1ccc(F)cc1: 0.0

C6H8O4 (±1.9 kJ/mol)

- COC(=C=O)COC(C)=O: 112.4
- O=C=C(CO)CCC(=O)O: 0.0

C12H15N5O2S2 (±4 kJ/mol)

- CN(C#C[C@@]1(C#N)CCCSC1)c1nnc(S(C)(=O)=O)[nH]1: 235.2
- CS(=O)(=O)[C@@H]1CCCN(C#N)S[C@@H]1/N=C/c1cccnn1: 218.1
- CS(=O)(=O)c1nnsc1CC/N=C/[C@@H]1CNc2c[nH]cc21: 187.7
- NCc1nsnc1C[C@@H]1C[C@H]1S(=O)(=O)Nc1cccnc1: 54.4
- CS(=O)(=O)c1nc(S)nc(CCc2cnccn2)c1CN: 0.0